Conformers (calculated, gas phase, atoms numbered as in the SMILES, hydrogens last, machine-learned potential, ±0.4 kJ/mol)

CC(C)(NC(=O)[C@H]1CCSCS1)c1cnc(Cl)nn1:

| conformer | shape | relative energy (kJ/mol) |
| --- | --- | --- |
| 1 | C1-C2-N4-C5 72°; C2-N4-C5-O6 -9°; N4-C5-C7-C8 -88°; C1-C2-C13-C14 3°; C5 on C7 equatorial | 0.0 |
| 2 | C1-C2-N4-C5 169°; C2-N4-C5-O6 7°; N4-C5-C7-C8 -165°; C1-C2-C13-C14 124°; C5 on C7 equatorial | 0.6 |
| 3 | C1-C2-N4-C5 60°; C2-N4-C5-O6 10°; N4-C5-C7-C8 -84°; C1-C2-C13-C14 -138°; C5 on C7 equatorial | 2.0 |
| 4 | C1-C2-N4-C5 70°; C2-N4-C5-O6 -8°; N4-C5-C7-C8 -175°; C1-C2-C13-C14 -4°; C5 on C7 equatorial | 2.8 |
| 5 | C1-C2-N4-C5 171°; C2-N4-C5-O6 7°; N4-C5-C7-C8 -81°; C1-C2-C13-C14 130°; C5 on C7 equatorial | 3.6 |

COC(=O)[C@H]1CCCC[C@H]1OC(=O)n1ccnn1:

| conformer | shape | relative energy (kJ/mol) |
| --- | --- | --- |
| 1 | C1-O2-C3-O4 -6°; O2-C3-C5-C6 153°; C9-C10-O11-C12 -147°; C10-O11-C12-O13 3°; O11-C12-N14-C15 180°; C3 on C5 equatorial; O11 on C10 axial | 0.0 |
| 2 | C1-O2-C3-O4 1°; O2-C3-C5-C6 34°; C9-C10-O11-C12 -89°; C10-O11-C12-O13 4°; O11-C12-N14-C15 -179°; C3 on C5 equatorial; O11 on C10 axial | 1.8 |
| 3 | C1-O2-C3-O4 -6°; O2-C3-C5-C6 153°; C9-C10-O11-C12 -146°; C10-O11-C12-O13 5°; O11-C12-N14-C15 6°; C3 on C5 equatorial; O11 on C10 axial | 6.4 |
| 4 | C1-O2-C3-O4 -1°; O2-C3-C5-C6 175°; C9-C10-O11-C12 -83°; C10-O11-C12-O13 5°; O11-C12-N14-C15 8°; C3 on C5 equatorial; O11 on C10 axial | 6.6 |
| 5 | C1-O2-C3-O4 -3°; O2-C3-C5-C6 119°; C9-C10-O11-C12 -82°; C10-O11-C12-O13 -2°; O11-C12-N14-C15 -180°; C3 on C5 axial; O11 on C10 equatorial | 7.4 |

COC(=O)[C@H]1CCCC[C@@H]1OC(=O)n1ccnn1:

| conformer | shape | relative energy (kJ/mol) |
| --- | --- | --- |
| 1 | C1-O2-C3-O4 0°; O2-C3-C5-C6 89°; C9-C10-O11-C12 87°; C10-O11-C12-O13 -4°; O11-C12-N14-C15 -180°; C3 on C5 equatorial; O11 on C10 equatorial | 0.0 |
| 2 | C1-O2-C3-O4 0°; O2-C3-C5-C6 85°; C9-C10-O11-C12 87°; C10-O11-C12-O13 -4°; O11-C12-N14-C15 179°; C3 on C5 equatorial; O11 on C10 equatorial | 0.0 |
| 3 | C1-O2-C3-O4 0°; O2-C3-C5-C6 51°; C9-C10-O11-C12 81°; C10-O11-C12-O13 3°; O11-C12-N14-C15 -178°; C3 on C5 axial; O11 on C10 axial | 5.4 |
| 4 | C1-O2-C3-O4 5°; O2-C3-C5-C6 -40°; C9-C10-O11-C12 147°; C10-O11-C12-O13 -3°; O11-C12-N14-C15 -178°; C3 on C5 equatorial; O11 on C10 equatorial | 5.4 |
| 5 | C1-O2-C3-O4 1°; O2-C3-C5-C6 95°; C9-C10-O11-C12 84°; C10-O11-C12-O13 -4°; O11-C12-N14-C15 -4°; C3 on C5 equatorial; O11 on C10 equatorial | 7.6 |

O=[N+]([O-])c1cc(S(=O)(=O)c2ncsn2)c2oncc2c1:

| conformer | shape | relative energy (kJ/mol) |
| --- | --- | --- |
| 1 | O1-N2-C4-C5 180°; C5-C6-S7-O8 2°; C6-S7-C10-N11 171° | 0.0 |
| 2 | O1-N2-C4-C5 179°; C5-C6-S7-O8 123°; C6-S7-C10-N11 39° | 1.4 |

C#C[C@H]1C[C@H]1/C=C/[S@](C)=O:

| conformer | shape | relative energy (kJ/mol) |
| --- | --- | --- |
| 1 | C4-C5-C6-C7 -146°; C6-C7-S8-C9 116° | 0.0 |
| 2 | C4-C5-C6-C7 -145°; C6-C7-S8-C9 -124° | 5.3 |
| 3 | C4-C5-C6-C7 13°; C6-C7-S8-C9 119° | 5.6 |
| 4 | C4-C5-C6-C7 -1°; C6-C7-S8-C9 -115° | 8.6 |

C#C[C@H]1C[C@H]1/C=C/[S@@](C)=O:

| conformer | shape | relative energy (kJ/mol) |
| --- | --- | --- |
| 1 | C4-C5-C6-C7 12°; C6-C7-S8-C9 -116° | 0.0 |
| 2 | C4-C5-C6-C7 -146°; C6-C7-S8-C9 121° | 0.8 |
| 3 | C4-C5-C6-C7 115°; C6-C7-S8-C9 -118° | 6.0 |
| 4 | C4-C5-C6-C7 121°; C6-C7-S8-C9 122° | 11.3 |